Electron affinities of radicals (computed, isolated molecules, 298.15 K, machine-learned potential, ±0.5 kcal/mol):

radical	anion	electron affinity (kcal/mol)
CN(C)C1CN=N[N]1	CN(C)C1CN=N[N-]1	53.0